Reaction thermochemistry (computed, gas phase, 298.15 K, from a machine-learned potential, ±0.7 kcal/mol)

| reaction | type | ΔH (kcal/mol) |
| --- | --- | --- |
| COC(=O)c1ccc2ccccc2n1 + water (O) → O=C(O)c1ccc2ccccc2n1 + methanol (CO) | reverse of the esterification with methanol | 1.4 |
| O=C(O)c1ccc2ccc([N+](=O)[O-])cc2n1 + water (O) → O=C(O)c1ccc2ccccc2n1 + nitric acid (O[N+](=O)[O-]) | reverse of the nitration of the aromatic ring with nitric acid | 28.2 |
| CS(=O)(=O)OC1CCC(Cl)CC1 + hydrogen chloride (Cl) → CS(=O)(=O)OC1CCCCC1 + chlorine (ClCl) | reverse of the chlorination of a saturated carbon | 31.6 |
| CS(=O)(=O)OC1CCCCC1Cl + hydrogen chloride (Cl) → CS(=O)(=O)OC1CCCCC1 + chlorine (ClCl) | reverse of the chlorination of a saturated carbon | 31.2 |
| O=[N+]([O-])c1ccc(C2CCC(O)CC2C(F)F)cc1 → O=[N+]([O-])c1ccc(C2CCC=CC2C(F)F)cc1 + water (O) | reverse of the addition of water to the C=C bond | 10.9 |
| O=[N+]([O-])c1ccc(C2CCCC(O)C2C(F)F)cc1 → O=[N+]([O-])c1ccc(C2CCC=CC2C(F)F)cc1 + water (O) | reverse of the addition of water to the C=C bond | 9.2 |
| CCC1CCCC(C(C)=NC)C1 + water (O) → CCC1CCCC(C(C)=O)C1 + methylamine (CN) | reverse of the imine formation with methylamine | 0.2 |
| CCC1CCCC(C(C)=O)C1Cl + hydrogen chloride (Cl) → CCC1CCCC(C(C)=O)C1 + chlorine (ClCl) | reverse of the chlorination of a saturated carbon | 31.9 |
| NCc1ccc2cc([N+](=O)[O-])cc(C=O)c2c1 + water (O) → NCc1ccc2cccc(C=O)c2c1 + nitric acid (O[N+](=O)[O-]) | reverse of the nitration of the aromatic ring with nitric acid | 29.9 |
| NCc1ccc2cccc(C(O)O)c2c1 → NCc1ccc2cccc(C=O)c2c1 + water (O) | reverse of the hydration of the carbonyl group | 3.2 |
| NCc1cc([N+](=O)[O-])cnc1Cl + hydrogen chloride (Cl) → NCc1cncc([N+](=O)[O-])c1 + chlorine (ClCl) | reverse of the chlorination of the aromatic ring | 30.7 |
| NCc1cncc([N+](=O)[O-])c1[N+](=O)[O-] + water (O) → NCc1cncc([N+](=O)[O-])c1 + nitric acid (O[N+](=O)[O-]) | reverse of the nitration of the aromatic ring with nitric acid | 18.2 |
| Cc1nc(S)oc1[N+](=O)[O-] + water (O) → Cc1coc(S)n1 + nitric acid (O[N+](=O)[O-]) | reverse of the nitration of the aromatic ring with nitric acid | 23.8 |
| NC(F)(F)c1nn[nH]n1 + 2 water (O) → O=[N+]([O-])C(F)(F)c1nn[nH]n1 + 3 hydrogen ([H][H]) | reverse of the reduction of the nitro group with hydrogen | 125.4 |
| C#CC(C)O + COCOC=O → C#CC(O)C(=O)OCOC + methane (C) | reverse of the exchange of groups with methane | -6.1 |
| acetylene (C#C) + COCOC(=O)C(C)O → C#CC(O)C(=O)OCOC + methane (C) | reverse of the exchange of groups with methane | -0.4 |
| O=[N+]([O-])c1ccc(C=C(O)CS(=O)(=O)CCl)cc1 + hydrogen chloride (Cl) → CS(=O)(=O)CC(O)=Cc1ccc([N+](=O)[O-])cc1 + chlorine (ClCl) | reverse of the chlorination of a saturated carbon | 22.6 |
| C=C(O)CS(C)(=O)=O + Cc1ccc([N+](=O)[O-])cc1 → CS(=O)(=O)CC(O)=Cc1ccc([N+](=O)[O-])cc1 + methane (C) | reverse of the exchange of groups with methane | -6.9 |
| CCCCC(C)(Cl)C(C)=O + hydrogen chloride (Cl) → CCCCC(C)C(C)=O + chlorine (ClCl) | reverse of the chlorination of a saturated carbon | 30.8 |
| propane (CCC) + CCC(C)C(C)=O → CCCCC(C)C(C)=O + methane (C) | reverse of the exchange of groups with methane | -2.8 |